## Geometry, computed (isolated molecules, Å, at the energy minimum)

33
C12H19NS
C 1.872 -0.250 -0.372
C -0.855 1.311 0.132
H -0.272 0.845 2.836
H 1.598 0.260 1.685
H -2.746 3.058 1.109
C 1.416 -1.550 -0.178
H 1.295 -3.822 -3.422
H 2.679 1.108 -1.822
H 1.947 -2.673 -4.428
H -0.621 0.350 -0.332
C -2.238 2.470 1.876
H 2.814 1.232 0.863
H 1.067 -3.489 -1.034
C 2.336 0.098 -1.642
C -1.131 0.309 2.432
H 1.051 -1.846 0.797
H -3.515 0.903 0.007
C 1.423 -2.483 -1.211
H -1.380 3.040 2.232
H -2.741 -0.627 0.434
C 2.351 -0.823 -2.677
C 1.890 -2.128 -2.475
C -1.800 1.117 1.325
H -2.929 2.335 2.709
N 1.961 -3.071 -3.504
H -0.795 -0.661 2.060
C 1.843 0.750 0.744
H -1.833 0.133 3.248
H -3.748 0.215 1.616
H -1.356 1.918 -0.624
C -3.023 0.356 0.813
H 2.724 -0.536 -3.652
S 0.715 2.151 0.458
SMILES: CC(C)(C)CSCc1ccc(N)cc1